**Calculated conformers (gas phase, atoms numbered as in the SMILES, hydrogens last, from a machine-learned potential, ±0.004 eV)**

**Cc1cccc(/C=C/OC(F)(F)F)c1**

conformer,shape,energy above the lowest (eV)
1,C5-C6-C7-C8 -19°; C7-C8-O9-C10 167°; C8-O9-C10-F11 -59°,0.000
2,C5-C6-C7-C8 161°; C7-C8-O9-C10 167°; C8-O9-C10-F11 60°,0.000
3,C5-C6-C7-C8 159°; C7-C8-O9-C10 168°; C8-O9-C10-F11 60°,0.002
4,C5-C6-C7-C8 25°; C7-C8-O9-C10 6°; C8-O9-C10-F11 58°,0.061

**Cc1cccc(/C=C/P(C)C)c1**

conformer,shape,energy above the lowest (eV)
1,C5-C6-C7-C8 -10°; C7-C8-P9-C10 -134°,0.000
2,C5-C6-C7-C8 169°; C7-C8-P9-C10 128°,0.000
3,C5-C6-C7-C8 174°; C7-C8-P9-C10 122°,0.013
4,C5-C6-C7-C8 8°; C7-C8-P9-C10 -121°,0.013
5,C5-C6-C7-C8 -6°; C7-C8-P9-C10 19°,0.014

**Cc1cccc(/C=C\P(C)C)c1**

conformer,shape,energy above the lowest (eV)
1,C5-C6-C7-C8 -149°; C7-C8-P9-C10 58°,0.000
2,C5-C6-C7-C8 -28°; C7-C8-P9-C10 -161°,0.006
3,C5-C6-C7-C8 34°; C7-C8-P9-C10 56°,0.008
4,C5-C6-C7-C8 33°; C7-C8-P9-C10 58°,0.009

**Cc1cccc(/C=C/c2ccc(C#N)cc2)c1**

conformer,shape,energy above the lowest (eV)
1,C5-C6-C7-C8 -180°; C7-C8-C9-C10 179°,0.000
2,C5-C6-C7-C8 0°; C7-C8-C9-C10 2°,0.000

**Cc1cccc(/C=C\c2ccc(C#N)cc2)c1**

conformer,shape,energy above the lowest (eV)
1,C5-C6-C7-C8 -140°; C7-C8-C9-C10 -143°,0.000
2,C5-C6-C7-C8 137°; C7-C8-C9-C10 146°,0.002
3,C5-C6-C7-C8 42°; C7-C8-C9-C10 38°,0.008
4,C5-C6-C7-C8 42°; C7-C8-C9-C10 -145°,0.009

**Cc1cccc(/C=C/c2ccc(Cl)cc2)c1**

conformer,shape,energy above the lowest (eV)
1,C5-C6-C7-C8 -171°; C7-C8-C9-C10 11°,0.000
2,C5-C6-C7-C8 -1°; C7-C8-C9-C10 180°,0.001